# Conformers of c1ccc(NCCc2cc3c(nn2)CCCN3)cc1 (calculated, isolated molecules, atoms numbered as in the SMILES, hydrogens last, ±0.004 eV)

conformer: shape | energy above the lowest (eV)
1: C3-C4-N5-C6 19°; C4-N5-C6-C7 168°; N5-C6-C7-C8 -68°; C6-C7-C8-C9 -104°; hydrogen bond N5-H···N13 2.13 Å | 0.000
2: C3-C4-N5-C6 -162°; C4-N5-C6-C7 169°; N5-C6-C7-C8 -68°; C6-C7-C8-C9 -104°; hydrogen bond N5-H···N13 2.14 Å | 0.001
3: C3-C4-N5-C6 -27°; C4-N5-C6-C7 -63°; N5-C6-C7-C8 -63°; C6-C7-C8-C9 174° | 0.019
4: C3-C4-N5-C6 156°; C4-N5-C6-C7 -64°; N5-C6-C7-C8 -62°; C6-C7-C8-C9 174° | 0.021